Calculated reaction enthalpies from bond strengths (gas phase, 298.15 K, bond dissociation enthalpies in kcal/mol, machine-learned potential, ±0.6 kcal/mol)

COCC=CC=Cc1ccc(OC)cc1 + water, O → COc1ccc(C=CO)cc1 + C=CCOC; broken C-C in COCC=CC=Cc1ccc(OC)cc1 117.6, O-H in water, O 118.6; formed C-O in COc1ccc(C=CO)cc1 109.0, C-H in C=CCOC 111.3; ΔH 236.2 - 220.3 = 15.9 kcal/mol

O=C(OCCl)c1cccc(C2CC2)c1 + hydrogen, [H][H] → O=C(OCCl)c1ccccc1 + cyclopropane, C1CC1; broken C-C in O=C(OCCl)c1cccc(C2CC2)c1 112.3, H-H in hydrogen, [H][H] 104.1; formed C-H in O=C(OCCl)c1ccccc1 111.8, C-H in cyclopropane, C1CC1 108.7; ΔH 216.4 - 220.5 = -4.1 kcal/mol